Reaction thermochemistry (computed, gas phase, 298.15 K, ±2 kJ/mol):

reaction                                             type                                        reaction enthalpy (kJ/mol)
CC(C=O)P(C)C + CO → COC(O)C(C)P(C)C                  addition of methanol to the carbonyl group  -51
CC(C=O)[N+](=O)[O-] + NO → CC(C=NO)[N+](=O)[O-] + O  oxime formation                             -61
CC(N)C=O + CO → COC(O)C(C)N                          addition of methanol to the carbonyl group  -65